Geometry and vibrations, calculated (isolated molecules, Å, at the energy minimum)

**NCc1ccnc(F)n1, C5H6FN3**

15
C5H6FN3
C 1.570 0.372 0.181
N 2.189 -0.946 0.182
C -1.962 -0.768 -0.524
H -0.039 -1.757 -0.612
F -2.546 2.485 0.364
C -1.892 1.364 0.108
H 2.058 -1.399 1.077
N -0.590 1.427 0.277
H -2.549 -1.621 -0.839
C 0.077 0.296 0.014
H 3.185 -0.864 0.039
H 1.767 0.975 1.071
H 1.958 0.935 -0.669
C -0.584 -0.853 -0.399
N -2.644 0.352 -0.271

Vibrational wavenumbers, cm⁻¹: 64, 166, 209, 222, 245, 386, 454, 519, 577, 606, 644, 764, 803, 851, 874, 974, 986, 1011, 1015, 1106, 1113, 1182, 1229, 1284, 1330, 1347, 1405, 1448, 1489, 1498, 1612, 1639, 1668, 3026, 3079, 3188, 3243, 3516, 3605
Zero-point energy: 301.3 kJ/mol
Entropy at 298.15 K (vibrations below 60 cm^-1 counted as 60): 364.4 J/(mol K)
Rotational constants (GHz): 3.776, 1.130, 0.880

**NCc1nccc(C(=O)O)n1, C6H7N3O2**

18
C6H7N3O2
N -1.219 -0.583 -0.737
H -1.003 -1.242 2.195
O 2.001 3.227 -0.877
C -0.510 -1.685 1.326
C 1.795 2.301 -0.143
C -0.125 1.398 -1.499
N -1.238 -2.869 0.926
H 2.128 1.260 1.362
C -1.089 0.410 -1.621
H 0.490 -1.961 1.656
N 0.590 0.314 0.501
C 0.702 1.295 -0.393
H -0.007 2.204 -2.206
H -2.125 -2.599 0.522
H -1.785 0.407 -2.450
O 2.503 2.063 0.960
H -0.737 -3.348 0.189
C -0.371 -0.593 0.290

Vibrational wavenumbers, cm⁻¹: 13, 78, 149, 152, 171, 232, 267, 352, 412, 428, 509, 560, 637, 661, 726, 737, 767, 814, 884, 889, 917, 938, 1014, 1016, 1099, 1147, 1167, 1195, 1204, 1293, 1317, 1350, 1394, 1416, 1435, 1474, 1490, 1613, 1632, 1681, 1841, 3044, 3106, 3186, 3237, 3510, 3588, 3623
Zero-point energy: 361.1 kJ/mol
Entropy at 298.15 K (vibrations below 60 cm^-1 counted as 60): 409.4 J/(mol K)
Rotational constants (GHz): 2.468, 0.696, 0.548